Calculated positions (nm), relaxed molecules. Atoms in the order of the SMILES, hydrogens last

15
C6H6O3
C 0.2725 -0.0720 -0.1511
C 0.1980 -0.0178 -0.0734
C 0.1060 0.0441 0.0215
C -0.0317 -0.0206 0.0155
C -0.1079 0.0152 -0.1118
O -0.0714 0.1010 -0.1877
C -0.1164 0.0179 0.1349
O -0.0836 0.0932 0.2223
O -0.2365 -0.0432 0.1309
H 0.3388 -0.1181 -0.2199
H 0.0965 0.1504 -0.0003
H 0.1451 0.0351 0.1226
H -0.0241 -0.1298 0.0172
H -0.2001 -0.0422 -0.1294
H -0.2855 -0.0131 0.2086

Bonds of each atom but hydrogen, with their lengths:
C1: C2 0.1205, H10 0.1061
C2: C1 0.1205, C3 0.1460
C3: C2 0.1460, C4 0.1523, H11 0.1089, H12 0.1088
C4: C3 0.1523, C5 0.1526, C7 0.1514, H13 0.1095
C5: C4 0.1526, O6 0.1202, H14 0.1100
O6: C5 0.1202
C7: C4 0.1514, O8 0.1199, O9 0.1348
O8: C7 0.1199
O9: C7 0.1348, H15 0.0967

Double bonds: C5=O6, C7=O8
Triple bond: C1#C2

C4 [C@H]: H13, C5, C7 anticlockwise seen from C3

SMILES: C#CC[C@H](C=O)C(=O)O

---

21
C7H7F3O4
O 0.1348 -0.2473 0.1290
C 0.1087 -0.1500 0.0661
C 0.2067 -0.0637 -0.0093
C 0.2022 0.0794 0.0373
C 0.2170 0.1895 -0.0575
O 0.0885 0.1556 -0.0042
O -0.0217 -0.0994 0.0708
C -0.0828 -0.0622 -0.0448
O -0.0473 -0.0974 -0.1534
C -0.2023 0.0254 -0.0172
C -0.3210 -0.0514 0.0358
F -0.2981 -0.1043 0.1559
F -0.3555 -0.1509 -0.0462
F -0.4265 0.0299 0.0471
H 0.3055 -0.1059 0.0070
H 0.1826 -0.0683 -0.1154
H 0.2304 0.0968 0.1406
H 0.2299 0.1664 -0.1625
H 0.2564 0.2844 -0.0238
H -0.2319 0.0717 -0.1108
H -0.1756 0.1017 0.0555

Bonds of each atom but hydrogen, with their lengths:
O1: C2 0.1188
C2: O1 0.1188, C3 0.1508, O7 0.1400
C3: C2 0.1508, C4 0.1506, H15 0.1087, H16 0.1089
C4: C3 0.1506, C5 0.1460, O6 0.1430, H17 0.1085
C5: C4 0.1460, O6 0.1432, H18 0.1083, H19 0.1081
O6: C4 0.1430, C5 0.1432
O7: C2 0.1400, C8 0.1359
C8: O7 0.1359, O9 0.1196, C10 0.1507
O9: C8 0.1196
C10: C8 0.1507, C11 0.1510, H20 0.1085, H21 0.1087
C11: C10 0.1510, F12 0.1332, F13 0.1335, F14 0.1337
F12: C11 0.1332
F13: C11 0.1335
F14: C11 0.1337

Double bonds: O1=C2, C8=O9

SMILES: O=C(C[C@H]1CO1)OC(=O)CC(F)(F)F